**Calculated electron affinities of radicals (gas phase, 298.15 K, from a machine-learned potential, ±0.7 kcal/mol)**

radical,anion,electron affinity (kcal/mol)
CC(c1ccccc1)C1(C(N[NH])C(=O)c2nnno2)CCC1,CC(c1ccccc1)C1(C(N[NH-])C(=O)c2nnno2)CCC1,42.1
CC(c1ccccc1)C1(C([N]N)C(=O)c2nnno2)CCC1,CC(c1ccccc1)C1(C([N-]N)C(=O)c2nnno2)CCC1,47.6
CC(c1ccccc1)C1([C](NN)C(=O)c2nnno2)CCC1,CC(c1ccccc1)C1([C-](NN)C(=O)c2nnno2)CCC1,54.7
N=C([CH]C(=O)O)Cc1cccs1,N=C([CH-]C(=O)O)Cc1cccs1,64.1
N=C(CC([O])=O)Cc1cccs1,N=C(CC(=O)[O-])Cc1cccs1,89.8